Calculated conformers (isolated molecules, atoms numbered as in the SMILES, hydrogens last, from a machine-learned potential, ±0.4 kJ/mol)

CCCSC(=O)CCCO:

conformer,shape,relative energy (kJ/mol)
1,C1-C2-C3-S4 180°; C2-C3-S4-C5 80°; C3-S4-C5-O6 3°; S4-C5-C7-C8 97°; C5-C7-C8-C9 50°; hydrogen bond O10-H···O6 2.14 Å,0.00
2,C1-C2-C3-S4 180°; C2-C3-S4-C5 -80°; C3-S4-C5-O6 -2°; S4-C5-C7-C8 129°; C5-C7-C8-C9 74°; hydrogen bond O10-H···O6 1.88 Å,3.54
3,C1-C2-C3-S4 -179°; C2-C3-S4-C5 82°; C3-S4-C5-O6 -1°; S4-C5-C7-C8 -107°; C5-C7-C8-C9 -73°; hydrogen bond O10-H···O6 1.94 Å,3.57
4,C1-C2-C3-S4 179°; C2-C3-S4-C5 -82°; C3-S4-C5-O6 -2°; S4-C5-C7-C8 -166°; C5-C7-C8-C9 79°; hydrogen bond O10-H···O6 2.21 Å,3.85
5,C1-C2-C3-S4 -179°; C2-C3-S4-C5 -179°; C3-S4-C5-O6 -1°; S4-C5-C7-C8 -99°; C5-C7-C8-C9 -50°; hydrogen bond O10-H···O6 2.14 Å,4.79

CCCSC(=O)COc1ccccc1:

conformer,shape,relative energy (kJ/mol)
1,C1-C2-C3-S4 -63°; C2-C3-S4-C5 -79°; C3-S4-C5-O6 -4°; S4-C5-C7-O8 -24°; C5-C7-O8-C9 -72°,0.00
2,C1-C2-C3-S4 65°; C2-C3-S4-C5 -101°; C3-S4-C5-O6 -2°; S4-C5-C7-O8 -24°; C5-C7-O8-C9 -75°,0.13
3,C1-C2-C3-S4 180°; C2-C3-S4-C5 81°; C3-S4-C5-O6 1°; S4-C5-C7-O8 -22°; C5-C7-O8-C9 -78°,0.82
4,C1-C2-C3-S4 -66°; C2-C3-S4-C5 101°; C3-S4-C5-O6 -2°; S4-C5-C7-O8 166°; C5-C7-O8-C9 -71°,7.10

CCCSC(=O)CS:

conformer,shape,relative energy (kJ/mol)
1,C1-C2-C3-S4 180°; C2-C3-S4-C5 -81°; C3-S4-C5-O6 -4°; S4-C5-C7-S8 -110°; C5-C7-S8-H18 -58°,0.00
2,C1-C2-C3-S4 179°; C2-C3-S4-C5 -82°; C3-S4-C5-O6 0°; S4-C5-C7-S8 115°; C5-C7-S8-H18 55°,0.49
3,C1-C2-C3-S4 -66°; C2-C3-S4-C5 -83°; C3-S4-C5-O6 1°; S4-C5-C7-S8 115°; C5-C7-S8-H18 55°,1.34
4,C1-C2-C3-S4 -64°; C2-C3-S4-C5 -82°; C3-S4-C5-O6 -2°; S4-C5-C7-S8 130°; C5-C7-S8-H18 50°,1.55
5,C1-C2-C3-S4 -66°; C2-C3-S4-C5 98°; C3-S4-C5-O6 2°; S4-C5-C7-S8 -134°; C5-C7-S8-H18 -48°,2.18

CCCSC(=O)Cc1ccc(C(F)(F)F)cc1:

conformer,shape,relative energy (kJ/mol)
1,C1-C2-C3-S4 65°; C2-C3-S4-C5 -95°; C3-S4-C5-O6 -8°; S4-C5-C7-C8 -92°; C5-C7-C8-C9 -75°,0.00
2,C1-C2-C3-S4 178°; C2-C3-S4-C5 -79°; C3-S4-C5-O6 -5°; S4-C5-C7-C8 -95°; C5-C7-C8-C9 -68°,0.13
3,C1-C2-C3-S4 179°; C2-C3-S4-C5 -80°; C3-S4-C5-O6 -4°; S4-C5-C7-C8 -100°; C5-C7-C8-C9 -77°,0.14
4,C1-C2-C3-S4 -66°; C2-C3-S4-C5 97°; C3-S4-C5-O6 7°; S4-C5-C7-C8 99°; C5-C7-C8-C9 -93°,0.25
5,C1-C2-C3-S4 -180°; C2-C3-S4-C5 83°; C3-S4-C5-O6 -1°; S4-C5-C7-C8 -97°; C5-C7-C8-C9 -71°,0.96